Conformers, calculated (isolated molecules, atoms numbered as in the SMILES, hydrogens last, ±0.4 kJ/mol)

COC[C@@H](C#N)CNC(C)=O

conformer,shape,ΔE (kJ/mol)
1,C1-O2-C3-C4 160°; O2-C3-C4-C5 170°; C3-C4-C7-N8 -71°; C4-C7-N8-C9 97°; C7-N8-C9-C10 -179°,0.00
2,C1-O2-C3-C4 177°; O2-C3-C4-C5 -65°; C3-C4-C7-N8 177°; C4-C7-N8-C9 -70°; C7-N8-C9-C10 173°,1.99
3,C1-O2-C3-C4 -67°; O2-C3-C4-C5 -176°; C3-C4-C7-N8 173°; C4-C7-N8-C9 -72°; C7-N8-C9-C10 175°,2.36
4,C1-O2-C3-C4 -175°; O2-C3-C4-C5 64°; C3-C4-C7-N8 -66°; C4-C7-N8-C9 94°; C7-N8-C9-C10 -180°,3.78
5,C1-O2-C3-C4 174°; O2-C3-C4-C5 -71°; C3-C4-C7-N8 52°; C4-C7-N8-C9 72°; C7-N8-C9-C10 180°,4.73

NCC/N=C\CCc1ccccc1

conformer,shape,ΔE (kJ/mol)
1,H14-N1-C2-C3 -58°; N1-C2-C3-N4 61°; C2-C3-N4-C5 -148°; N4-C5-C6-C7 112°; C5-C6-C7-C8 -66°,0.00
2,H14-N1-C2-C3 54°; N1-C2-C3-N4 -59°; C2-C3-N4-C5 -174°; N4-C5-C6-C7 105°; C5-C6-C7-C8 -68°,3.62
3,H14-N1-C2-C3 -174°; N1-C2-C3-N4 -65°; C2-C3-N4-C5 114°; N4-C5-C6-C7 86°; C5-C6-C7-C8 177°,7.36
4,H14-N1-C2-C3 176°; N1-C2-C3-N4 65°; C2-C3-N4-C5 -116°; N4-C5-C6-C7 -86°; C5-C6-C7-C8 -179°,7.51

C[C@@](CCc1nnns1)(c1nn[nH]n1)N1CCC[C@H](O)CC1

conformer,shape,ΔE (kJ/mol)
1,C1-C2-C3-C4 -45°; C2-C3-C4-C5 -63°; C3-C4-C5-N6 109°; C1-C2-C10-N11 51°; C1-C2-N15-C16 -41°,0.00
2,C1-C2-C3-C4 173°; C2-C3-C4-C5 63°; C3-C4-C5-N6 74°; C1-C2-C10-N11 170°; C1-C2-N15-C16 -69°,1.23
3,C1-C2-C3-C4 -48°; C2-C3-C4-C5 -63°; C3-C4-C5-N6 111°; C1-C2-C10-N11 51°; C1-C2-N15-C16 -179°,1.44
4,C1-C2-C3-C4 59°; C2-C3-C4-C5 178°; C3-C4-C5-N6 95°; C1-C2-C10-N11 -168°; C1-C2-N15-C16 -74°,1.77
5,C1-C2-C3-C4 -174°; C2-C3-C4-C5 174°; C3-C4-C5-N6 -12°; C1-C2-C10-N11 -21°; C1-C2-N15-C16 67°,1.78

Cc1ncccc1CCC[C@@H]1N[C@@H]2OCCC[C@@H]2C[C@@H]1S(N)(=O)=O

conformer,shape,ΔE (kJ/mol)
1,C6-C7-C8-C9 75°; C7-C8-C9-C10 57°; C8-C9-C10-C11 -167°; C9-C10-C11-N12 -64°; C19-C20-S21-N22 -49°; C10 on C11 axial; O14 on C13 axial; C17 on C18 equatorial; S21 on C20 equatorial; N12 on C13 equatorial; C19 on C18 axial,0.00
2,C6-C7-C8-C9 -76°; C7-C8-C9-C10 -64°; C8-C9-C10-C11 179°; C9-C10-C11-N12 -135°; C19-C20-S21-N22 65°; C10 on C11 axial; O14 on C13 axial; C17 on C18 equatorial; S21 on C20 equatorial; N12 on C13 equatorial; C19 on C18 axial,13.91
3,C6-C7-C8-C9 113°; C7-C8-C9-C10 -52°; C8-C9-C10-C11 -60°; C9-C10-C11-N12 -53°; C19-C20-S21-N22 -177°,14.37
4,C6-C7-C8-C9 -88°; C7-C8-C9-C10 178°; C8-C9-C10-C11 -176°; C9-C10-C11-N12 -171°; C19-C20-S21-N22 37°; C10 on C11 equatorial; O14 on C13 equatorial; C17 on C18 axial; S21 on C20 axial; N12 on C13 axial; C19 on C18 equatorial,15.32
5,C6-C7-C8-C9 32°; C7-C8-C9-C10 54°; C8-C9-C10-C11 63°; C9-C10-C11-N12 -71°; C19-C20-S21-N22 33°; C10 on C11 equatorial; O14 on C13 equatorial; C17 on C18 axial; S21 on C20 axial; N12 on C13 axial; C19 on C18 equatorial; hydrogen bond N12-H···O23 2.29 Å,15.72